Computed enthalpies of isomers (isolated molecules, 298.15 K)

C13H17N (±3 kJ/mol)

{"isomer": "c1ccc2c(c1)CC[C@@H]1CCCN[C@@H]21", "enthalpy_above_the_lowest_of_these_kj_per_mol": 15}
{"isomer": "C=Cc1cccc(N)c1[C@@H](C)C1CC1", "enthalpy_above_the_lowest_of_these_kj_per_mol": 174}
{"isomer": "c1ccc2c(c1)C[C@@H]1CCNC[C@H]1C2", "enthalpy_above_the_lowest_of_these_kj_per_mol": 17}
{"isomer": "c1c2c(cc3c1CCCN3)CCCC2", "enthalpy_above_the_lowest_of_these_kj_per_mol": 0}

C6H7NO5 (±0.9 kJ/mol)

{"isomer": "O=C[C@@H](/C=C/CC(=O)O)[N+](=O)[O-]", "enthalpy_above_the_lowest_of_these_kj_per_mol": 0}
{"isomer": "O=C[C@@H](/C=C\\CC(=O)O)[N+](=O)[O-]", "enthalpy_above_the_lowest_of_these_kj_per_mol": 3}

C4H4BrF (±0.7 kJ/mol)

{"isomer": "F/C=C\\C=C\\Br", "enthalpy_above_the_lowest_of_these_kj_per_mol": 4}
{"isomer": "F/C=C/C=C\\Br", "enthalpy_above_the_lowest_of_these_kj_per_mol": 3}
{"isomer": "F/C=C\\C=C/Br", "enthalpy_above_the_lowest_of_these_kj_per_mol": 0}
{"isomer": "F/C=C/C=C/Br", "enthalpy_above_the_lowest_of_these_kj_per_mol": 5}

C9H13NO2 (±2 kJ/mol)

{"isomer": "CCOc1ccncc1OCC", "enthalpy_above_the_lowest_of_these_kj_per_mol": 14}
{"isomer": "C#CN1CCCC[C@@H]1C(=O)OC", "enthalpy_above_the_lowest_of_these_kj_per_mol": 120}
{"isomer": "CNc1ccc(CO)cc1OC", "enthalpy_above_the_lowest_of_these_kj_per_mol": 0}

C9H16OSi (±0.9 kJ/mol)

{"isomer": "C[Si](C)(C)C1=C[C@@H]([C@@H]2CO2)C1", "enthalpy_above_the_lowest_of_these_kj_per_mol": 0}
{"isomer": "C[Si](C)(C)C1=C[C@@H]([C@H]2CO2)C1", "enthalpy_above_the_lowest_of_these_kj_per_mol": 0}

C3H6N2O2 (±1.4 kJ/mol)

{"isomer": "C/C(N)=C/[N+](=O)[O-]", "enthalpy_above_the_lowest_of_these_kj_per_mol": 377}
{"isomer": "NC/C=C/[N+](=O)[O-]", "enthalpy_above_the_lowest_of_these_kj_per_mol": 448}
{"isomer": "NCC(=O)C(N)=O", "enthalpy_above_the_lowest_of_these_kj_per_mol": 93}
{"isomer": "C/N=C/C[N+](=O)[O-]", "enthalpy_above_the_lowest_of_these_kj_per_mol": 445}
{"isomer": "C/C=C/N[N+](=O)[O-]", "enthalpy_above_the_lowest_of_these_kj_per_mol": 480}
{"isomer": "C=NOC(=O)CN", "enthalpy_above_the_lowest_of_these_kj_per_mol": 291}
{"isomer": "N/C=N\\C(=O)CO", "enthalpy_above_the_lowest_of_these_kj_per_mol": 115}
{"isomer": "NC(=O)CCN=O", "enthalpy_above_the_lowest_of_these_kj_per_mol": 284}
{"isomer": "NC(=O)N1C[C@@H]1O", "enthalpy_above_the_lowest_of_these_kj_per_mol": 171}
{"isomer": "NC(=O)CC(N)=O", "enthalpy_above_the_lowest_of_these_kj_per_mol": 0}
{"isomer": "N/N=C\\CC(=O)O", "enthalpy_above_the_lowest_of_these_kj_per_mol": 180}
{"isomer": "C=CN(N)C(=O)O", "enthalpy_above_the_lowest_of_these_kj_per_mol": 184}

C12H17NO (±1 kJ/mol)

{"isomer": "N[C@H]1CC[C@@H](Oc2ccccc2)CC1", "enthalpy_above_the_lowest_of_these_kj_per_mol": 1}
{"isomer": "N[C@H]1CC[C@H](Oc2ccccc2)CC1", "enthalpy_above_the_lowest_of_these_kj_per_mol": 0}

C19H28N2O (±1.3 kJ/mol)

{"isomer": "CCN(C(=O)N[C@@H]1CCCC[C@@H]2CC[C@]21C)c1ccccc1", "enthalpy_above_the_lowest_of_these_kj_per_mol": 14}
{"isomer": "CCN(C(=O)N[C@@H]1CCCC[C@H]2CC[C@]21C)c1ccccc1", "enthalpy_above_the_lowest_of_these_kj_per_mol": 11}
{"isomer": "CCN(C(=O)N[C@@H]1CCCC[C@@H]2CC[C@@]21C)c1ccccc1", "enthalpy_above_the_lowest_of_these_kj_per_mol": 0}
{"isomer": "CCN(C(=O)N[C@@H]1CCCC[C@H]2CC[C@@]21C)c1ccccc1", "enthalpy_above_the_lowest_of_these_kj_per_mol": 10}